Calculated conformers of CO[C@]1(B(O)O)[C@@H](C(=O)NCO)COC[C@@H]1F (gas phase, atoms numbered as in the SMILES, hydrogens last, machine-learned potential, ±0.004 eV):

conformer: shape | energy above the lowest (eV)
- 1: C1-O2-C3-B4 156°; O2-C3-B4-O5 176°; C3-B4-O5-H21 -178°; C3-B4-O6-H22 -9°; C3-C7-C8-O9 31°; O2 on C3 equatorial; B4 on C3 axial; C8 on C7 equatorial; F17 on C16 axial; hydrogen bond O6-H···O2 2.01 Å | 0.000
- 2: C1-O2-C3-B4 165°; O2-C3-B4-O5 14°; C3-B4-O5-H21 -3°; C3-B4-O6-H22 -180°; C3-C7-C8-O9 165°; O2 on C3 equatorial; B4 on C3 axial; C8 on C7 equatorial; F17 on C16 axial; hydrogen bond O5-H···O2 2.03 Å; hydrogen bond N10-H···O2 2.06 Å; hydrogen bond O12-H···O9 2.30 Å | 0.065
- 3: C1-O2-C3-B4 47°; O2-C3-B4-O5 60°; C3-B4-O5-H21 -6°; C3-B4-O6-H22 12°; C3-C7-C8-O9 68°; O2 on C3 equatorial; B4 on C3 axial; C8 on C7 equatorial; F17 on C16 axial; hydrogen bond O6-H···O9 1.75 Å | 0.125
- 4: C1-O2-C3-B4 -69°; O2-C3-B4-O5 158°; C3-B4-O5-H21 175°; C3-B4-O6-H22 -174°; C3-C7-C8-O9 89°; O2 on C3 equatorial; B4 on C3 axial; C8 on C7 equatorial; F17 on C16 axial; hydrogen bond O12-H···O6 2.15 Å | 0.231
- 5: C1-O2-C3-B4 -171°; O2-C3-B4-O5 88°; C3-B4-O5-H21 -175°; C3-B4-O6-H22 178°; C3-C7-C8-O9 140°; O2 on C3 equatorial; B4 on C3 axial; C8 on C7 equatorial; F17 on C16 axial; hydrogen bond N10-H···O2 1.96 Å | 0.522